## Effects of one substituent (calculated, isolated molecules, 298.15 K, from a machine-learned potential, ±2 kJ/mol)

### Bond dissociation enthalpy

substituent: molecule | product | bond dissociation enthalpy (kJ/mol)
hydroxymethyl: OCc1cccc(NCC2CC2)c1 | OCc1cc[c]c(NCC2CC2)c1 + [H] | 471.6
ethyl: CCc1cccc(NCC2CC2)c1 | CCc1cc[c]c(NCC2CC2)c1 + [H] | 471.9
H: c1ccc(NCC2CC2)cc1 | [c]1ccccc1NCC1CC1 + [H] | 471.9
carbamoyl: NC(=O)c1cccc(NCC2CC2)c1 | NC(=O)c1cc[c]c(NCC2CC2)c1 + [H] | 472.0
methoxycarbonyl: COC(=O)c1cccc(NCC2CC2)c1 | COC(=O)c1cc[c]c(NCC2CC2)c1 + [H] | 472.0
isopropyl: CC(C)c1cccc(NCC2CC2)c1 | CC(C)c1cc[c]c(NCC2CC2)c1 + [H] | 472.0
carboxy: O=C(O)c1cccc(NCC2CC2)c1 | O=C(O)c1cc[c]c(NCC2CC2)c1 + [H] | 472.1
methyl: Cc1cccc(NCC2CC2)c1 | Cc1cc[c]c(NCC2CC2)c1 + [H] | 472.2
acetyl: CC(=O)c1cccc(NCC2CC2)c1 | CC(=O)c1cc[c]c(NCC2CC2)c1 + [H] | 472.3
methylthio: CSc1cccc(NCC2CC2)c1 | CSc1cc[c]c(NCC2CC2)c1 + [H] | 472.4
ethynyl: C#Cc1cccc(NCC2CC2)c1 | C#Cc1cc[c]c(NCC2CC2)c1 + [H] | 472.4
formyl: O=Cc1cccc(NCC2CC2)c1 | O=Cc1cc[c]c(NCC2CC2)c1 + [H] | 472.4
phenyl: c1ccc(-c2cccc(NCC3CC3)c2)cc1 | [c]1ccc(-c2ccccc2)cc1NCC1CC1 + [H] | 472.5
tert-butyl: CC(C)(C)c1cccc(NCC2CC2)c1 | CC(C)(C)c1cc[c]c(NCC2CC2)c1 + [H] | 472.5
cyclopropyl: c1cc(NCC2CC2)cc(C2CC2)c1 | [c]1ccc(C2CC2)cc1NCC1CC1 + [H] | 472.5
aminomethyl: NCc1cccc(NCC2CC2)c1 | NCc1cc[c]c(NCC2CC2)c1 + [H] | 473.0
methylsulfonyl: CS(=O)(=O)c1cccc(NCC2CC2)c1 | CS(=O)(=O)c1cc[c]c(NCC2CC2)c1 + [H] | 473.1
vinyl: C=Cc1cccc(NCC2CC2)c1 | C=Cc1cc[c]c(NCC2CC2)c1 + [H] | 473.1
trifluoromethyl: FC(F)(F)c1cccc(NCC2CC2)c1 | FC(F)(F)c1cc[c]c(NCC2CC2)c1 + [H] | 473.3
cyano: N#Cc1cccc(NCC2CC2)c1 | N#Cc1cc[c]c(NCC2CC2)c1 + [H] | 473.3
acetamido: CC(=O)Nc1cccc(NCC2CC2)c1 | CC(=O)Nc1cc[c]c(NCC2CC2)c1 + [H] | 473.9
benzyl: c1ccc(Cc2cccc(NCC3CC3)c2)cc1 | [c]1ccc(Cc2ccccc2)cc1NCC1CC1 + [H] | 474.2
bromo: Brc1cccc(NCC2CC2)c1 | Brc1cc[c]c(NCC2CC2)c1 + [H] | 474.2
mercapto: Sc1cccc(NCC2CC2)c1 | Sc1cc[c]c(NCC2CC2)c1 + [H] | 474.2
nitro: O=[N+]([O-])c1cccc(NCC2CC2)c1 | O=[N+]([O-])c1cc[c]c(NCC2CC2)c1 + [H] | 474.4
chloro: Clc1cccc(NCC2CC2)c1 | Clc1cc[c]c(NCC2CC2)c1 + [H] | 474.4
amino: Nc1cccc(NCC2CC2)c1 | Nc1cc[c]c(NCC2CC2)c1 + [H] | 475.5
fluoro: Fc1cccc(NCC2CC2)c1 | Fc1cc[c]c(NCC2CC2)c1 + [H] | 475.7
dimethylamino: CN(C)c1cccc(NCC2CC2)c1 | CN(C)c1cc[c]c(NCC2CC2)c1 + [H] | 475.7
hydroxy: Oc1cccc(NCC2CC2)c1 | Oc1cc[c]c(NCC2CC2)c1 + [H] | 476.0
acetoxy: CC(=O)Oc1cccc(NCC2CC2)c1 | CC(=O)Oc1cc[c]c(NCC2CC2)c1 + [H] | 476.0
methoxy: COc1cccc(NCC2CC2)c1 | COc1cc[c]c(NCC2CC2)c1 + [H] | 476.9

acetyl: CC(=O)C#CCC(F)F | CC(=O)C#C[CH]C(F)F + [H] | 376.4
methoxycarbonyl: COC(=O)C#CCC(F)F | COC(=O)C#C[CH]C(F)F + [H] | 379.3
2-oxopropyl: CC(=O)CC#CCC(F)F | CC(=O)CC#C[CH]C(F)F + [H] | 380.2
phenoxy: FC(F)CC#COc1ccccc1 | FC(F)[CH]C#COc1ccccc1 + [H] | 380.3
H: C#CCC(F)F | C#C[CH]C(F)F + [H] | 381.3
fluoromethyl: FCC#CCC(F)F | FCC#C[CH]C(F)F + [H] | 382.4
methylsulfonyl: CS(=O)(=O)C#CCC(F)F | CS(=O)(=O)C#C[CH]C(F)F + [H] | 385.2

### Proton affinity

substituent: molecule | product | proton affinity (kJ/mol)
4-cyanophenyl: N#Cc1ccc(CC(=O)SCCC(=O)O)cc1 | N#Cc1ccc(CC(=[OH+])SCCC(=O)O)cc1 | 845.7
ethynyl: C#CCC(=O)SCCC(=O)O | C#CCC(=[OH+])SCCC(=O)O | 870.6
mercapto: O=C(O)CCSC(=O)CS | O=C(O)CCSC(=[OH+])CS | 872.1
carboxy: O=C(O)CCSC(=O)CC(=O)O | O=C(O)CCSC(=[OH+])CC(=O)O | 874.2
methoxycarbonyl: COC(=O)CC(=O)SCCC(=O)O | COC(=O)CC(=[OH+])SCCC(=O)O | 874.4
methylthio: CSCC(=O)SCCC(=O)O | CSCC(=[OH+])SCCC(=O)O | 882.8
dimethylphosphino: CP(C)CC(=O)SCCC(=O)O | CP(C)CC(=[OH+])SCCC(=O)O | 896.2